Molecules relaxed and distorted: calculated positions (Å); atoms in the order of the SMILES, hydrogens last

**c1ccc(Oc2ncccc2C2CC2)cc1**

Relaxed:
atom x y z
C1 -0.734 -1.451 4.235
C2 -0.400 -2.376 3.254
C3 -0.018 -1.945 1.987
C4 0.026 -0.587 1.720
O5 0.502 -0.185 0.480
C6 -0.366 0.404 -0.386
N7 -1.634 0.502 -0.063
C8 -2.454 1.084 -0.954
C9 -2.022 1.576 -2.168
C10 -0.665 1.458 -2.483
C11 0.205 0.856 -1.594
C12 1.655 0.668 -1.841
C13 2.208 0.638 -3.235
C14 2.147 -0.628 -2.428
C15 -0.301 0.350 2.689
C16 -0.684 -0.089 3.949
H17 -1.030 -1.786 5.219
H18 -0.435 -3.434 3.470
H19 0.247 -2.645 1.208
H20 -3.494 1.148 -0.664
H21 -2.715 2.043 -2.851
H22 -0.286 1.843 -3.419
H23 2.296 1.093 -1.080
H24 1.519 0.731 -4.061
H25 3.173 1.091 -3.399
H26 3.065 -1.040 -2.040
H27 1.395 -1.354 -2.703
H28 -0.261 1.403 2.450
H29 -0.942 0.634 4.709

0.698 eV higher:
atom x y z
C1 -0.734 -1.451 4.235
C2 -0.400 -2.376 3.254
C3 -0.018 -1.945 1.987
C4 0.026 -0.587 1.720
O5 0.502 -0.185 0.480
C6 -0.366 0.404 -0.386
N7 -1.634 0.502 -0.063
C8 -2.454 1.084 -0.954
C9 -2.022 1.576 -2.168
C10 -0.665 1.458 -2.483
C11 0.205 0.856 -1.594
C12 1.655 0.668 -1.841
C13 2.208 0.638 -3.235
C14 2.147 -0.628 -2.428
C15 -0.296 0.477 2.660
C16 -0.684 -0.089 3.949
H17 -1.030 -1.786 5.219
H18 -0.435 -3.434 3.470
H19 0.247 -2.645 1.208
H20 -3.494 1.148 -0.664
H21 -2.715 2.043 -2.851
H22 -0.286 1.843 -3.419
H23 2.296 1.093 -1.080
H24 1.519 0.731 -4.061
H25 3.173 1.091 -3.399
H26 3.065 -1.040 -2.040
H27 1.395 -1.354 -2.703
H28 -0.261 1.403 2.450
H29 -0.942 0.634 4.709

**O=C(O)C[C@@H]1O[C@@H]1[SiH3]**

Relaxed:
atom x y z
O1 -1.813 0.432 0.540
C2 -1.382 -0.652 0.833
O3 -1.937 -1.424 1.787
C4 -0.161 -1.299 0.236
C5 0.189 -0.739 -1.112
O6 1.576 -0.602 -1.391
C7 0.760 0.600 -1.300
Si8 1.142 1.809 0.077
H9 -2.676 -0.919 2.149
H10 -0.311 -2.377 0.191
H11 0.664 -1.123 0.928
H12 -0.384 -1.142 -1.942
H13 0.568 1.036 -2.277
H14 1.119 1.136 1.388
H15 0.155 2.902 0.041
H16 2.491 2.362 -0.150

1.605 eV higher:
atom x y z
O1 -1.762 0.383 0.583
C2 -1.450 -0.610 0.835
O3 -1.979 -1.393 1.732
C4 -0.192 -1.260 0.178
C5 0.141 -0.712 -1.188
O6 1.545 -0.592 -1.425
C7 0.766 0.545 -1.330
Si8 1.154 1.794 0.080
H9 -2.703 -0.907 2.118
H10 -0.317 -2.352 0.179
H11 0.667 -1.178 0.874
H12 -0.348 -1.130 -1.917
H13 0.620 1.000 -2.317
H14 1.142 1.102 1.373
H15 0.112 2.867 0.067
H16 2.443 2.391 -0.157